Tautomeric equilibria, calculated (isolated molecules, 298.15 K, ±0.4 kcal/mol)

{"tautomer_a": "ClCOc1nnn[nH]1", "tautomer_b": "ClCOc1nn[nH]n1", "delta_h_a_to_b_kcal_per_mol": -1.3, "delta_g_a_to_b_kcal_per_mol": -1.1}